## Vibrations, calculated (isolated molecules, harmonic)

### C=Cc1cc(Sc2nnn[nH]2)c(OC(=O)c2nnn[nH]2)[nH]1, C9H7N9O2S

Frequencies (harmonic, cm-1): 30, 35, 47, 58, 73, 89, 103, 115, 135, 160, 176, 204, 237, 258, 288, 303, 336, 347, 380, 474, 503, 526, 538, 569, 604, 631, 646, 663, 672, 726, 732, 735, 749, 770, 789, 818, 861, 907, 916, 995, 1006, 1007, 1008, 1043, 1053, 1068, 1079, 1086, 1098, 1114, 1138, 1150, 1215, 1237, 1240, 1256, 1306, 1317, 1328, 1403, 1404, 1427, 1449, 1473, 1503, 1512, 1543, 1578, 1614, 1690, 1826, 3152, 3181, 3248, 3258, 3285, 3641, 3654
Zero-point energy: 116.9 kcal/mol
Entropy at 298.15 K (vibrations below 60 cm^-1 counted as 60): 576.6 J/(mol K)
Rotational constants (GHz): 0.343, 0.246, 0.158

### C=Cc1cc([Si](C)(C)C)ccc1CN(CSC)[C@@H]1C[C@@H]1OCO, C18H29NO2SSi

Frequencies (harmonic, cm-1): 10, 18, 24, 28, 45, 57, 59, 77, 78, 94, 103, 108, 126, 146, 153, 155, 162, 168, 172, 181, 187, 193, 214, 218, 241, 254, 273, 311, 332, 342, 366, 368, 382, 417, 425, 477, 497, 537, 560, 568, 589, 629, 663, 668, 676, 684, 695, 702, 704, 744, 760, 762, 770, 774, 807, 830, 848, 858, 859, 862, 864, 893, 909, 928, 935, 959, 976, 982, 996, 1017, 1025, 1027, 1046, 1057, 1061, 1076, 1094, 1108, 1115, 1147, 1156, 1161, 1185, 1207, 1216, 1242, 1257, 1269, 1286, 1287, 1294, 1296, 1305, 1307, 1324, 1335, 1343, 1360, 1386, 1400, 1402, 1410, 1418, 1450, 1454, 1457, 1459, 1461, 1463, 1469, 1470, 1476, 1478, 1489, 1494, 1513, 1524, 1526, 1596, 1638, 1676, 3009, 3026, 3026, 3027, 3045, 3055, 3063, 3071, 3074, 3107, 3108, 3110, 3112, 3113, 3114, 3116, 3134, 3139, 3143, 3145, 3146, 3152, 3157, 3161, 3170, 3179, 3240, 3242, 3833
Zero-point energy: 274.7 kcal/mol
Entropy at 298.15 K (vibrations below 60 cm^-1 counted as 60): 765.5 J/(mol K)
Rotational constants (GHz): 0.341, 0.102, 0.088

### C=Cc1cc([Si](C)(C)C)ccc1CN(CSC)[C@@H]1C[C@H]1OCO, C18H29NO2SSi

Frequencies (harmonic, cm-1): 11, 20, 26, 39, 55, 64, 71, 89, 102, 106, 115, 129, 140, 153, 154, 162, 166, 172, 178, 183, 190, 193, 214, 226, 240, 242, 299, 311, 327, 342, 358, 386, 393, 422, 440, 488, 493, 508, 566, 577, 589, 621, 631, 666, 676, 691, 702, 704, 723, 759, 768, 772, 777, 796, 815, 835, 847, 860, 865, 866, 904, 914, 926, 939, 946, 964, 976, 980, 988, 1005, 1020, 1041, 1057, 1062, 1066, 1089, 1104, 1108, 1117, 1133, 1148, 1163, 1186, 1205, 1220, 1237, 1246, 1264, 1286, 1288, 1294, 1295, 1299, 1317, 1320, 1330, 1335, 1350, 1369, 1390, 1413, 1423, 1442, 1452, 1453, 1457, 1459, 1461, 1467, 1469, 1470, 1477, 1477, 1489, 1500, 1506, 1518, 1524, 1594, 1640, 1675, 2961, 2974, 2994, 3025, 3027, 3027, 3047, 3062, 3083, 3100, 3107, 3108, 3110, 3112, 3112, 3114, 3139, 3142, 3146, 3148, 3151, 3154, 3156, 3159, 3178, 3179, 3239, 3246, 3702
Zero-point energy: 274.9 kcal/mol
Entropy at 298.15 K (vibrations below 60 cm^-1 counted as 60): 751.4 J/(mol K)
Rotational constants (GHz): 0.475, 0.098, 0.094

### C=Cc1cc2c(c(NC)n1)C[C@@H]([Si](C)(C)C)CCC2, C16H26N2Si

Frequencies (harmonic, cm-1): 28, 37, 52, 66, 96, 110, 137, 144, 154, 156, 161, 166, 178, 188, 192, 203, 226, 237, 245, 272, 276, 302, 320, 336, 394, 407, 441, 469, 471, 492, 544, 565, 610, 626, 640, 674, 676, 694, 697, 716, 752, 758, 774, 786, 813, 832, 845, 858, 863, 869, 884, 898, 923, 944, 962, 979, 1010, 1013, 1056, 1069, 1076, 1114, 1130, 1152, 1157, 1172, 1183, 1202, 1221, 1246, 1262, 1285, 1287, 1293, 1294, 1302, 1320, 1323, 1344, 1359, 1382, 1389, 1392, 1418, 1451, 1456, 1459, 1461, 1463, 1470, 1474, 1479, 1482, 1485, 1489, 1491, 1493, 1516, 1523, 1551, 1620, 1634, 1683, 2979, 3001, 3020, 3022, 3024, 3025, 3025, 3026, 3027, 3054, 3071, 3078, 3084, 3100, 3104, 3106, 3107, 3108, 3109, 3113, 3143, 3152, 3165, 3180, 3252, 3638
Zero-point energy: 244.4 kcal/mol
Entropy at 298.15 K (vibrations below 60 cm^-1 counted as 60): 633.8 J/(mol K)
Rotational constants (GHz): 0.595, 0.205, 0.165

### C=Cc1cc2c(s1)CCCC[C@@H]2/C=N/O, C12H15NOS

Frequencies (harmonic, cm-1): 38, 54, 64, 112, 132, 144, 182, 195, 230, 253, 279, 305, 355, 357, 382, 399, 433, 465, 474, 500, 548, 592, 623, 682, 690, 716, 730, 806, 842, 857, 876, 908, 936, 946, 975, 987, 1004, 1010, 1016, 1057, 1108, 1111, 1139, 1171, 1184, 1193, 1244, 1260, 1273, 1277, 1297, 1312, 1320, 1341, 1369, 1385, 1386, 1394, 1405, 1442, 1453, 1484, 1485, 1492, 1496, 1514, 1597, 1673, 1707, 3013, 3016, 3020, 3028, 3032, 3068, 3071, 3077, 3079, 3106, 3149, 3161, 3202, 3246, 3844
Zero-point energy: 155.5 kcal/mol
Entropy at 298.15 K (vibrations below 60 cm^-1 counted as 60): 503.6 J/(mol K)
Rotational constants (GHz): 0.635, 0.410, 0.261